## Calculated bond dissociation enthalpy by substituent (gas phase, 298.15 K, ±0.6 kcal/mol)

substituent,molecule,product,bond dissociation enthalpy (kcal/mol)
fluoro,O=CCNC(=O)OCF,O=[C]NCC=O + [O]CF,94.0
bromo,O=CCNC(=O)OCBr,O=[C]NCC=O + [O]CBr,95.6
acetoxy,CC(=O)OCOC(=O)NCC=O,CC(=O)OC[O] + O=[C]NCC=O,96.0
methoxy,COCOC(=O)NCC=O,COC[O] + O=[C]NCC=O,96.9
carbamoyl,NC(=O)COC(=O)NCC=O,NC(=O)C[O] + O=[C]NCC=O,98.4
tert-butyl,CC(C)(C)COC(=O)NCC=O,CC(C)(C)C[O] + O=[C]NCC=O,99.1
aminomethyl,NCCOC(=O)NCC=O,NCC[O] + O=[C]NCC=O,99.6
hydroxy,O=CCNC(=O)OCO,O=[C]NCC=O + [O]CO,99.6
ethyl,CCCOC(=O)NCC=O,CCC[O] + O=[C]NCC=O,99.7
formyl,O=CCNC(=O)OCC=O,O=[C]NCC=O + [O]CC=O,99.8
hydroxymethyl,O=CCNC(=O)OCCO,O=[C]NCC=O + [O]CCO,100.5
methoxycarbonyl,COC(=O)COC(=O)NCC=O,COC(=O)C[O] + O=[C]NCC=O,101.0

substituent,molecule,product,bond dissociation enthalpy (kcal/mol)
H,NC(=O)CC(=O)c1ccccc1,NC(=O)CC(=O)c1[c]cccc1 + [H],112.0
aminomethyl,NCc1cccc(C(=O)CC(N)=O)c1,NCc1cc[c]c(C(=O)CC(N)=O)c1 + [H],112.1
methoxycarbonyl,COC(=O)c1cccc(C(=O)CC(N)=O)c1,COC(=O)c1cc[c]c(C(=O)CC(N)=O)c1 + [H],112.4
trifluoromethyl,NC(=O)CC(=O)c1cccc(C(F)(F)F)c1,NC(=O)CC(=O)c1[c]ccc(C(F)(F)F)c1 + [H],112.8
bromo,NC(=O)CC(=O)c1cccc(Br)c1,NC(=O)CC(=O)c1[c]ccc(Br)c1 + [H],112.9
cyano,N#Cc1cccc(C(=O)CC(N)=O)c1,N#Cc1cc[c]c(C(=O)CC(N)=O)c1 + [H],113.0
amino,NC(=O)CC(=O)c1cccc(N)c1,NC(=O)CC(=O)c1[c]ccc(N)c1 + [H],113.0
methoxy,COc1cccc(C(=O)CC(N)=O)c1,COc1cc[c]c(C(=O)CC(N)=O)c1 + [H],113.1
acetamido,CC(=O)Nc1cccc(C(=O)CC(N)=O)c1,CC(=O)Nc1cc[c]c(C(=O)CC(N)=O)c1 + [H],113.1
nitro,NC(=O)CC(=O)c1cccc([N+](=O)[O-])c1,NC(=O)CC(=O)c1[c]ccc([N+](=O)[O-])c1 + [H],113.2
methylthio,CSc1cccc(C(=O)CC(N)=O)c1,CSc1cc[c]c(C(=O)CC(N)=O)c1 + [H],113.3
carbamoyl,NC(=O)CC(=O)c1cccc(C(N)=O)c1,NC(=O)CC(=O)c1[c]ccc(C(N)=O)c1 + [H],114.0

substituent,molecule,product,bond dissociation enthalpy (kcal/mol)
ethyl,CCc1ccnc(Cc2ccccc2)c1,CCc1c[c]nc(Cc2ccccc2)c1 + [H],106.8
aminomethyl,NCc1ccnc(Cc2ccccc2)c1,NCc1c[c]nc(Cc2ccccc2)c1 + [H],106.9
dimethylamino,CN(C)c1ccnc(Cc2ccccc2)c1,CN(C)c1c[c]nc(Cc2ccccc2)c1 + [H],107.1
methylthio,CSc1ccnc(Cc2ccccc2)c1,CSc1c[c]nc(Cc2ccccc2)c1 + [H],107.2
mercapto,Sc1ccnc(Cc2ccccc2)c1,Sc1c[c]nc(Cc2ccccc2)c1 + [H],107.2
hydroxy,Oc1ccnc(Cc2ccccc2)c1,Oc1c[c]nc(Cc2ccccc2)c1 + [H],107.3
bromo,Brc1ccnc(Cc2ccccc2)c1,Brc1c[c]nc(Cc2ccccc2)c1 + [H],107.4
chloro,Clc1ccnc(Cc2ccccc2)c1,Clc1c[c]nc(Cc2ccccc2)c1 + [H],107.5
formyl,O=Cc1ccnc(Cc2ccccc2)c1,O=Cc1c[c]nc(Cc2ccccc2)c1 + [H],107.5
vinyl,C=Cc1ccnc(Cc2ccccc2)c1,C=Cc1c[c]nc(Cc2ccccc2)c1 + [H],107.5
ethynyl,C#Cc1ccnc(Cc2ccccc2)c1,C#Cc1c[c]nc(Cc2ccccc2)c1 + [H],107.5
nitro,O=[N+]([O-])c1ccnc(Cc2ccccc2)c1,O=[N+]([O-])c1c[c]nc(Cc2ccccc2)c1 + [H],108.3